Calculated reaction enthalpies from bond strengths (gas phase, 298.15 K, bond dissociation enthalpies in kcal/mol, ±0.6 kcal/mol)

COCC(=O)Cc1ccccc1 + methane (C) → (2-oxopropyl)benzene (CC(=O)Cc1ccccc1) + dimethyl ether (COC): ΔH 3.6 kcal/mol
  broken: C-C in COCC(=O)Cc1ccccc1 79.8, C-H in methane (C) 104.7
  formed: C-C in (2-oxopropyl)benzene (CC(=O)Cc1ccccc1) 84.8, C-H in dimethyl ether (COC) 96.1